## Deprotonation enthalpies (calculated, isolated molecules, 298.15 K, ±0.5 kcal/mol)

### NCCNCN

ion formed: atom; deprotonation enthalpy (kcal/mol)
NCC[N-]CN: N; 380.4
[NH-]CCNCN: N; 388.1
[NH-]CNCCN: N; 388.5

### NNC1CC1C(F)(F)F

N[N-]C1CC1C(F)(F)F: N; 377.8
[NH-]NC1CC1C(F)(F)F: N; 383.3

### C=C(Br)COC=CO

C=C(Br)COC=C[O-]: O; 350.4